Bond strengths of CS(=O)(=O)c1cnccc1CN (computed, isolated molecules, 298.15 K, ±0.02 eV)

bond	radicals formed	bond dissociation enthalpy (eV)
C-H	CS(=O)(=O)c1cnc[c]c1CN + hydrogen atom ([H])	4.912
C-H	CS(=O)(=O)c1[c]nccc1CN + hydrogen atom ([H])	4.673
C-H	CS(=O)(=O)c1cn[c]cc1CN + hydrogen atom ([H])	4.664
C-H	[CH2]S(=O)(=O)c1cnccc1CN + hydrogen atom ([H])	4.515
N-H	CS(=O)(=O)c1cnccc1C[NH] + hydrogen atom ([H])	4.356
C-C	CS(=O)(=O)c1[c]ccnc1 + [CH2]N	4.209
C-S	C[S](=O)=O + NCc1[c]cncc1	3.544
C-H	CS(=O)(=O)c1cnccc1[CH]N + hydrogen atom ([H])	3.391
C-N	[CH2]c1ccncc1S(C)(=O)=O + amino radical ([NH2])	3.257
C-S	methyl radical ([CH3]) + NCc1ccncc1[S](=O)=O	3.100